Conformers, computed (gas phase, atoms numbered as in the SMILES, hydrogens last, ±0.1 kcal/mol):

COC[P@@](CC(C)(C)C)[C@@H]1NCC[C@@H](CO)CN1C#N

conformer  shape                                                                                                                         relative energy (kcal/mol)
1          C1-O2-C3-P4 -176°; O2-C3-P4-C5 -48°; C3-P4-C5-C6 -100°; P4-C5-C6-C7 57°; C3-P4-C10-N11 -179°                                  0.00
2          C1-O2-C3-P4 -177°; O2-C3-P4-C5 -49°; C3-P4-C5-C6 -99°; P4-C5-C6-C7 58°; C3-P4-C10-N11 -178°                                   1.64
3          C1-O2-C3-P4 -77°; O2-C3-P4-C5 -168°; C3-P4-C5-C6 -101°; P4-C5-C6-C7 177°; C3-P4-C10-N11 75°; hydrogen bond N11-H···O2 2.18 Å  2.20
4          C1-O2-C3-P4 178°; O2-C3-P4-C5 66°; C3-P4-C5-C6 -126°; P4-C5-C6-C7 -61°; C3-P4-C10-N11 -177°                                   3.01
5          C1-O2-C3-P4 -177°; O2-C3-P4-C5 82°; C3-P4-C5-C6 -160°; P4-C5-C6-C7 -177°; C3-P4-C10-N11 79°                                   4.78

COC[P@@](CC(C)(C)C)[C@@H]1NCC[C@H](CO)CN1C#N

conformer  shape                                                                                                                          relative energy (kcal/mol)
1          C1-O2-C3-P4 -170°; O2-C3-P4-C5 -51°; C3-P4-C5-C6 -132°; P4-C5-C6-C7 -60°; C3-P4-C10-N11 -174°                                  0.00
2          C1-O2-C3-P4 -176°; O2-C3-P4-C5 -168°; C3-P4-C5-C6 -164°; P4-C5-C6-C7 65°; C3-P4-C10-N11 80°; hydrogen bond N11-H···O2 2.22 Å   0.91
3          C1-O2-C3-P4 -175°; O2-C3-P4-C5 -166°; C3-P4-C5-C6 -101°; P4-C5-C6-C7 -65°; C3-P4-C10-N11 81°; hydrogen bond N11-H···O2 2.25 Å  2.84
4          C1-O2-C3-P4 179°; O2-C3-P4-C5 -175°; C3-P4-C5-C6 -159°; P4-C5-C6-C7 -57°; C3-P4-C10-N11 87°                                    3.02
5          C1-O2-C3-P4 -178°; O2-C3-P4-C5 -176°; C3-P4-C5-C6 -104°; P4-C5-C6-C7 57°; C3-P4-C10-N11 86°                                    4.20

O=C(O[C@@H]1CCC[C@@H]2SCC[C@@H]2[C@@H]2CSC[C@@H]21)[C@H]1CCCS1

conformer  shape                                                   relative energy (kcal/mol)
1          O1-C2-O3-C4 9°; C2-O3-C4-C5 -77°; O1-C2-C18-C19 149°    0.00
2          O1-C2-O3-C4 0°; C2-O3-C4-C5 -109°; O1-C2-C18-C19 -9°    0.15
3          O1-C2-O3-C4 2°; C2-O3-C4-C5 -135°; O1-C2-C18-C19 103°   0.80
4          O1-C2-O3-C4 -5°; C2-O3-C4-C5 -150°; O1-C2-C18-C19 -20°  1.42
5          O1-C2-O3-C4 0°; C2-O3-C4-C5 -80°; O1-C2-C18-C19 117°    2.26

O=C(O[C@@H]1CCC[C@@H]2SCC[C@@H]2[C@H]2CSC[C@H]21)[C@@H]1CCCS1

conformer  shape                                                   relative energy (kcal/mol)
1          O1-C2-O3-C4 5°; C2-O3-C4-C5 -89°; O1-C2-C18-C19 12°     0.00
2          O1-C2-O3-C4 4°; C2-O3-C4-C5 -84°; O1-C2-C18-C19 10°     1.11
3          O1-C2-O3-C4 -7°; C2-O3-C4-C5 -77°; O1-C2-C18-C19 -150°  1.40
4          O1-C2-O3-C4 7°; C2-O3-C4-C5 65°; O1-C2-C18-C19 15°      2.93

O=C(O[C@@H]1CCC[C@@H]2SCC[C@H]2[C@@H]2CSC[C@@H]21)[C@H]1CCCS1

conformer  shape                                                   relative energy (kcal/mol)
1          O1-C2-O3-C4 1°; C2-O3-C4-C5 -130°; O1-C2-C18-C19 -14°   0.00
2          O1-C2-O3-C4 -4°; C2-O3-C4-C5 -149°; O1-C2-C18-C19 -14°  2.01
3          O1-C2-O3-C4 -7°; C2-O3-C4-C5 -74°; O1-C2-C18-C19 -15°   2.33
4          O1-C2-O3-C4 -1°; C2-O3-C4-C5 -126°; O1-C2-C18-C19 -10°  2.62
5          O1-C2-O3-C4 6°; C2-O3-C4-C5 -152°; O1-C2-C18-C19 141°   2.93

C=C(C)[C@@H](NSC)C(=O)O

conformer  shape                                                                                          relative energy (kcal/mol)
1          C1-C2-C4-N5 118°; C2-C4-N5-S6 -79°; C4-N5-S6-C7 -68°; C2-C4-C8-O9 -131°; C4-C8-O10-H21 178°    0.00
2          C1-C2-C4-N5 -22°; C2-C4-N5-S6 -159°; C4-N5-S6-C7 -118°; C2-C4-C8-O9 81°; C4-C8-O10-H21 -5°     0.35
3          C1-C2-C4-N5 123°; C2-C4-N5-S6 -175°; C4-N5-S6-C7 -118°; C2-C4-C8-O9 -90°; C4-C8-O10-H21 -177°  0.38
4          C1-C2-C4-N5 137°; C2-C4-N5-S6 -71°; C4-N5-S6-C7 -65°; C2-C4-C8-O9 -144°; C4-C8-O10-H21 -7°     0.99
5          C1-C2-C4-N5 128°; C2-C4-N5-S6 -47°; C4-N5-S6-C7 -59°; C2-C4-C8-O9 83°; C4-C8-O10-H21 -3°       1.56